Conformers, calculated (gas phase, atoms numbered as in the SMILES, hydrogens last, ±0.1 kcal/mol)

CC#CC[C@](N)(O)[SiH3]:

conformer	shape	ΔE (kcal/mol)
1	C3-C4-C5-N6 65°; C4-C5-N6-H14 -53°; C4-C5-O7-H16 50°	0.00
2	C3-C4-C5-N6 176°; C4-C5-N6-H14 -60°; C4-C5-O7-H16 -50°	0.54
3	C3-C4-C5-N6 -64°; C4-C5-N6-H14 168°; C4-C5-O7-H16 78°	1.66
4	C3-C4-C5-N6 54°; C4-C5-N6-H14 -57°; C4-C5-O7-H16 173°	2.79
5	C3-C4-C5-N6 -70°; C4-C5-N6-H14 -60°; C4-C5-O7-H16 178°	3.06

CC#CC[C@](N)(O)c1ccco1:

conformer	shape	ΔE (kcal/mol)
1	C3-C4-C5-N6 65°; C4-C5-N6-H18 -56°; C4-C5-O7-H20 50°; C4-C5-C8-C9 121°	0.00
2	C3-C4-C5-N6 -58°; C4-C5-N6-H18 -58°; C4-C5-O7-H20 179°; C4-C5-C8-C9 -141°	0.39
3	C3-C4-C5-N6 64°; C4-C5-N6-H18 -178°; C4-C5-O7-H20 53°; C4-C5-C8-C9 10°	1.16
4	C3-C4-C5-N6 -60°; C4-C5-N6-H18 170°; C4-C5-O7-H20 77°; C4-C5-C8-C9 -119°	1.31
5	C3-C4-C5-N6 -61°; C4-C5-N6-H18 -53°; C4-C5-O7-H20 -81°; C4-C5-C8-C9 -104°	1.37

CC#CC[C@H](N)O:

conformer	shape	ΔE (kcal/mol)
1	C3-C4-C5-N6 65°; C4-C5-N6-H14 -175°; C4-C5-O7-H16 52°	0.00
2	C3-C4-C5-N6 177°; C4-C5-N6-H14 177°; C4-C5-O7-H16 -49°	0.44
3	C3-C4-C5-N6 -64°; C4-C5-N6-H14 166°; C4-C5-O7-H16 80°	1.12
4	C3-C4-C5-N6 -62°; C4-C5-N6-H14 -46°; C4-C5-O7-H16 167°	1.30
5	C3-C4-C5-N6 50°; C4-C5-N6-H14 -40°; C4-C5-O7-H16 160°	2.10

CC(=O)[C@](N)(O)CC(F)(F)F:

conformer	shape	ΔE (kcal/mol)
1	C1-C2-C4-N5 -55°; C2-C4-N5-H15 -67°; C2-C4-O6-H17 -1°; C2-C4-C7-C8 54°; C4-C7-C8-F9 -178°; hydrogen bond O6-H···O3 1.94 Å	0.00
2	C1-C2-C4-N5 -64°; C2-C4-N5-H15 -68°; C2-C4-O6-H17 8°; C2-C4-C7-C8 169°; C4-C7-C8-F9 52°; hydrogen bond O6-H···O3 1.95 Å	0.71
3	C1-C2-C4-N5 177°; C2-C4-N5-H15 130°; C2-C4-O6-H17 105°; C2-C4-C7-C8 -64°; C4-C7-C8-F9 171°; hydrogen bond N5-H···O3 2.08 Å	0.94
4	C1-C2-C4-N5 -24°; C2-C4-N5-H15 -70°; C2-C4-O6-H17 -27°; C2-C4-C7-C8 -58°; C4-C7-C8-F9 -60°; hydrogen bond O6-H···O3 2.05 Å	1.37
5	C1-C2-C4-N5 146°; C2-C4-N5-H15 154°; C2-C4-O6-H17 93°; C2-C4-C7-C8 173°; C4-C7-C8-F9 -74°	2.10

CC(=O)[C@](N)(O)CCCO:

conformer	shape	ΔE (kcal/mol)
1	C1-C2-C4-N5 150°; C2-C4-N5-H14 54°; C2-C4-O6-H16 178°; C2-C4-C7-C8 -161°; C4-C7-C8-C9 -60°; hydrogen bond O6-H···O10 1.83 Å; hydrogen bond O10-H···N5 2.07 Å	0.00
2	C1-C2-C4-N5 -62°; C2-C4-N5-H14 -73°; C2-C4-O6-H16 5°; C2-C4-C7-C8 60°; C4-C7-C8-C9 -175°; hydrogen bond O6-H···O3 1.95 Å	1.61
3	C1-C2-C4-N5 -55°; C2-C4-N5-H14 -65°; C2-C4-O6-H16 4°; C2-C4-C7-C8 79°; C4-C7-C8-C9 -57°; hydrogen bond O6-H···O3 1.94 Å	1.72
4	C1-C2-C4-N5 -62°; C2-C4-N5-H14 -72°; C2-C4-O6-H16 5°; C2-C4-C7-C8 60°; C4-C7-C8-C9 -179°; hydrogen bond O6-H···O3 1.96 Å	1.92
5	C1-C2-C4-N5 -60°; C2-C4-N5-H14 -72°; C2-C4-O6-H16 4°; C2-C4-C7-C8 58°; C4-C7-C8-C9 179°; hydrogen bond O6-H···O3 1.95 Å	2.42

CC(=O)[C@](N)(O)CN:

conformer	shape	ΔE (kcal/mol)
1	C1-C2-C4-N5 -69°; C2-C4-N5-H12 177°; C2-C4-O6-H14 12°; C2-C4-C7-N8 55°; C4-C7-N8-H17 -180°; hydrogen bond O6-H···O3 1.95 Å	0.00
2	C1-C2-C4-N5 -45°; C2-C4-N5-H12 165°; C2-C4-O6-H14 -10°; C2-C4-C7-N8 178°; C4-C7-N8-H17 -66°; hydrogen bond O6-H···O3 1.96 Å	0.73
3	C1-C2-C4-N5 146°; C2-C4-N5-H12 -79°; C2-C4-O6-H14 -154°; C2-C4-C7-N8 169°; C4-C7-N8-H17 -168°; hydrogen bond O6-H···N8 2.07 Å	1.11
4	C1-C2-C4-N5 149°; C2-C4-N5-H12 27°; C2-C4-O6-H14 99°; C2-C4-C7-N8 -175°; C4-C7-N8-H17 -70°	2.06
5	C1-C2-C4-N5 -47°; C2-C4-N5-H12 175°; C2-C4-O6-H14 -11°; C2-C4-C7-N8 174°; C4-C7-N8-H17 74°; hydrogen bond O6-H···O3 1.96 Å	2.21